Conformers (computed, isolated molecules, atoms numbered as in the SMILES, hydrogens last, ±0.4 kJ/mol)

**CCc1cc(OC[C@@H]2CC[C@@]34CCC[C@H]3CCC[C@@H]4C2)ccn1**

conformer  shape                                                                    energy above the lowest (kJ/mol)
1          C1-C2-C3-C4 107°; C4-C5-O6-C7 180°; C5-O6-C7-C8 177°; O6-C7-C8-C9 63°    0.0
2          C1-C2-C3-C4 107°; C4-C5-O6-C7 178°; C5-O6-C7-C8 179°; O6-C7-C8-C9 -176°  0.0
3          C1-C2-C3-C4 104°; C4-C5-O6-C7 -2°; C5-O6-C7-C8 -177°; O6-C7-C8-C9 -174°  0.1
4          C1-C2-C3-C4 100°; C4-C5-O6-C7 -2°; C5-O6-C7-C8 -179°; O6-C7-C8-C9 -62°   0.2
5          C1-C2-C3-C4 -7°; C4-C5-O6-C7 -179°; C5-O6-C7-C8 176°; O6-C7-C8-C9 -62°   2.6

**CCc1cc(OC[C@@H]2CC[C@@]34CCC[C@H]3CCC[C@H]4C2)ccn1**

conformer  shape                                                                                                                                                                                                                                            energy above the lowest (kJ/mol)
1          C1-C2-C3-C4 -106°; C4-C5-O6-C7 179°; C5-O6-C7-C8 -178°; O6-C7-C8-C9 -62°; C7 on C8 equatorial; C12 on C11 axial; C15 on C11 equatorial; C18 on C19 axial; C10 on C11 axial; C12 on C11 equatorial; C14 on C15 equatorial; C20 on C19 equatorial  0.0
2          C1-C2-C3-C4 110°; C4-C5-O6-C7 1°; C5-O6-C7-C8 180°; O6-C7-C8-C9 63°; C7 on C8 equatorial; C12 on C11 axial; C15 on C11 equatorial; C18 on C19 axial; C10 on C11 axial; C12 on C11 equatorial; C14 on C15 equatorial; C20 on C19 equatorial       1.3
3          C1-C2-C3-C4 103°; C4-C5-O6-C7 -2°; C5-O6-C7-C8 -178°; O6-C7-C8-C9 62°; C7 on C8 equatorial; C12 on C11 axial; C15 on C11 equatorial; C18 on C19 axial; C10 on C11 axial; C12 on C11 equatorial; C14 on C15 equatorial; C20 on C19 equatorial     1.3
4          C1-C2-C3-C4 177°; C4-C5-O6-C7 -179°; C5-O6-C7-C8 178°; O6-C7-C8-C9 -62°; C7 on C8 equatorial; C12 on C11 axial; C15 on C11 equatorial; C18 on C19 axial; C10 on C11 axial; C12 on C11 equatorial; C14 on C15 equatorial; C20 on C19 equatorial   4.6
5          C1-C2-C3-C4 175°; C4-C5-O6-C7 176°; C5-O6-C7-C8 -175°; O6-C7-C8-C9 -177°; C7 on C8 equatorial; C12 on C11 axial; C15 on C11 equatorial; C18 on C19 axial; C10 on C11 axial; C12 on C11 equatorial; C14 on C15 equatorial; C20 on C19 equatorial  5.2

**CSC(=O)NC(=O)C#Cc1nnnn1C(N)=O**

conformer  shape                                                                                                                       energy above the lowest (kJ/mol)
1          C1-S2-C3-O4 0°; S2-C3-N5-C6 -178°; C3-N5-C6-O7 -179°; N13-N14-C15-N16 3°; N14-C15-N16-H22 -178°                             0.0
2          C1-S2-C3-O4 0°; S2-C3-N5-C6 180°; C3-N5-C6-O7 -177°; N13-N14-C15-N16 1°; N14-C15-N16-H22 -179°                              0.0
3          C1-S2-C3-O4 0°; S2-C3-N5-C6 179°; C3-N5-C6-O7 179°; N13-N14-C15-N16 -3°; N14-C15-N16-H22 178°                               0.0
4          C1-S2-C3-O4 -1°; S2-C3-N5-C6 179°; C3-N5-C6-O7 179°; N13-N14-C15-N16 2°; N14-C15-N16-H22 -2°                                0.1
5          C1-S2-C3-O4 0°; S2-C3-N5-C6 180°; C3-N5-C6-O7 0°; N13-N14-C15-N16 1°; N14-C15-N16-H22 -1°; hydrogen bond N5-H···O17 2.15 Å  0.2

**NC=C=CCc1ccc(C(F)(F)F)cc1**

conformer  shape                                                                      energy above the lowest (kJ/mol)
1          H16-N1-C2-C3 -143°; C3-C4-C5-C6 0°; C4-C5-C6-C7 -91°; C8-C9-C10-F11 106°   0.0
2          H16-N1-C2-C3 144°; C3-C4-C5-C6 -113°; C4-C5-C6-C7 77°; C8-C9-C10-F11 82°   1.6
3          H16-N1-C2-C3 -19°; C3-C4-C5-C6 113°; C4-C5-C6-C7 104°; C8-C9-C10-F11 142°  1.6
4          H16-N1-C2-C3 -143°; C3-C4-C5-C6 116°; C4-C5-C6-C7 97°; C8-C9-C10-F11 -26°  1.6
5          H16-N1-C2-C3 -18°; C3-C4-C5-C6 -116°; C4-C5-C6-C7 75°; C8-C9-C10-F11 94°   2.0

**CSCCc1cccc(SC)c1**

conformer  shape                                                                     energy above the lowest (kJ/mol)
1          C1-S2-C3-C4 -89°; S2-C3-C4-C5 62°; C3-C4-C5-C6 79°; C8-C9-S10-C11 -176°   0.0
2          C1-S2-C3-C4 71°; S2-C3-C4-C5 -180°; C3-C4-C5-C6 91°; C8-C9-S10-C11 -2°    3.3
3          C1-S2-C3-C4 -71°; S2-C3-C4-C5 -178°; C3-C4-C5-C6 91°; C8-C9-S10-C11 -54°  7.2
4          C1-S2-C3-C4 -71°; S2-C3-C4-C5 -180°; C3-C4-C5-C6 88°; C8-C9-S10-C11 57°   7.2

**CCC[C@@H]1CSCCCC[C@H]1Cc1cncc2cnsc12**

conformer  shape                                                                            energy above the lowest (kJ/mol)
1          C1-C2-C3-C4 -174°; C2-C3-C4-C5 -55°; C10-C11-C12-C13 -70°; C11-C12-C13-C14 111°  0.0
2          C1-C2-C3-C4 -59°; C2-C3-C4-C5 -49°; C10-C11-C12-C13 -62°; C11-C12-C13-C14 117°   4.7
3          C1-C2-C3-C4 -175°; C2-C3-C4-C5 -52°; C10-C11-C12-C13 -50°; C11-C12-C13-C14 117°  4.7
4          C1-C2-C3-C4 -178°; C2-C3-C4-C5 68°; C10-C11-C12-C13 -59°; C11-C12-C13-C14 113°   7.2
5          C1-C2-C3-C4 -173°; C2-C3-C4-C5 -52°; C10-C11-C12-C13 78°; C11-C12-C13-C14 -33°   11.2